# Calculated enthalpies of homolysis (isolated molecules, 298.15 K, some bonds left out, machine-learned potential, ±0.03 eV)

## CC(C)(C)OC1CC(CN)NCCC(Cl)(OC(F)(F)F)C1

bond	radicals formed	enthalpy of homolysis (eV)
C-C	methyl radical, [CH3] + C[C](C)OC1CC(CN)NCCC(Cl)(OC(F)(F)F)C1	3.798
C-O	tert-butyl radical, C[C](C)C + NCC1CC([O])CC(Cl)(OC(F)(F)F)CCN1	3.753
C-O	CC(C)(C)[O] + NCC1C[CH]CC(Cl)(OC(F)(F)F)CCN1	3.634
C-C	CC(C)(C)OC1C[CH]NCCC(Cl)(OC(F)(F)F)C1 + [CH2]N	3.443
C-N	[CH2]C1CC(OC(C)(C)C)CC(Cl)(OC(F)(F)F)CCN1 + amino radical, [NH2]	3.802
C-Cl	CC(C)(C)OC1C[C](OC(F)(F)F)CCNC(CN)C1 + chlorine atom, [Cl]	3.472
C-O	CC(C)(C)OC1C[C](Cl)CCNC(CN)C1 + [O]C(F)(F)F	3.972
C-O	CC(C)(C)OC1CC(CN)NCCC([O])(Cl)C1 + F[C](F)F	4.251
C-F	CC(C)(C)OC1CC(CN)NCCC(Cl)(O[C](F)F)C1 + fluorine atom, [F]	5.526
C-H	[CH2]C(C)(C)OC1CC(CN)NCCC(Cl)(OC(F)(F)F)C1 + hydrogen atom, [H]	4.482
C-H	CC(C)(C)O[C]1CC(CN)NCCC(Cl)(OC(F)(F)F)C1 + hydrogen atom, [H]	4.036
C-H	CC(C)(C)OC1[CH]C(CN)NCCC(Cl)(OC(F)(F)F)C1 + hydrogen atom, [H]	4.191
C-H	CC(C)(C)OC1C[C](CN)NCCC(Cl)(OC(F)(F)F)C1 + hydrogen atom, [H]	4.047
C-H	CC(C)(C)OC1CC([CH]N)NCCC(Cl)(OC(F)(F)F)C1 + hydrogen atom, [H]	4.099
N-H	CC(C)(C)OC1CC(C[NH])NCCC(Cl)(OC(F)(F)F)C1 + hydrogen atom, [H]	4.401
N-H	CC(C)(C)OC1CC(CN)[N]CCC(Cl)(OC(F)(F)F)C1 + hydrogen atom, [H]	4.194
C-H	CC(C)(C)OC1CC(CN)N[CH]CC(Cl)(OC(F)(F)F)C1 + hydrogen atom, [H]	3.975
C-H	CC(C)(C)OC1CC(CN)NC[CH]C(Cl)(OC(F)(F)F)C1 + hydrogen atom, [H]	4.311
C-H	CC(C)(C)OC1[CH]C(Cl)(OC(F)(F)F)CCNC(CN)C1 + hydrogen atom, [H]	4.241

## CC(C)(C)ON(Cc1ccccn1)c1cccnn1

bond	radicals formed	enthalpy of homolysis (eV)
C-C	methyl radical, [CH3] + C[C](C)ON(Cc1ccccn1)c1cccnn1	3.805
C-O	tert-butyl radical, C[C](C)C + [O]N(Cc1ccccn1)c1cccnn1	2.400
N-O	CC(C)(C)[O] + c1ccc(C[N]c2cccnn2)nc1	2.193
C-N	CC(C)(C)O[N]c1cccnn1 + [CH2]c1ccccn1	2.355
C-C	[CH2]N(OC(C)(C)C)c1cccnn1 + [c]1ccccn1	4.089
C-N	CC(C)(C)O[N]Cc1ccccn1 + [c]1cccnn1	3.586
C-H	[CH2]C(C)(C)ON(Cc1ccccn1)c1cccnn1 + hydrogen atom, [H]	4.444
C-H	CC(C)(C)ON([CH]c1ccccn1)c1cccnn1 + hydrogen atom, [H]	3.803
C-H	CC(C)(C)ON(Cc1[c]cccn1)c1cccnn1 + hydrogen atom, [H]	4.901
C-H	CC(C)(C)ON(Cc1c[c]ccn1)c1cccnn1 + hydrogen atom, [H]	4.851
C-H	CC(C)(C)ON(Cc1cc[c]cn1)c1cccnn1 + hydrogen atom, [H]	4.912
C-H	CC(C)(C)ON(Cc1ccc[c]n1)c1cccnn1 + hydrogen atom, [H]	4.642
C-H	CC(C)(C)ON(Cc1ccccn1)c1[c]ccnn1 + hydrogen atom, [H]	4.840
C-H	CC(C)(C)ON(Cc1ccccn1)c1c[c]cnn1 + hydrogen atom, [H]	4.821
C-H	CC(C)(C)ON(Cc1ccccn1)c1cc[c]nn1 + hydrogen atom, [H]	4.759

## CC(C)(C)c1c(C#N)cccc1C=NO

bond	radicals formed	enthalpy of homolysis (eV)
C-C	methyl radical, [CH3] + C[C](C)c1c(C#N)cccc1C=NO	3.062
C-C	tert-butyl radical, C[C](C)C + N#Cc1[c]c(C=NO)ccc1	3.905
C-C	CC(C)(C)c1[c]cccc1C=NO + [C]#N	5.462
C-C	CC(C)(C)c1[c]cccc1C#N + [CH]=NO	4.356
N-O	CC(C)(C)c1c(C#N)cccc1C=[N] + hydroxyl radical, [OH]	2.719
C-H	[CH2]C(C)(C)c1c(C#N)cccc1C=NO + hydrogen atom, [H]	4.320
C-H	CC(C)(C)c1c(C#N)[c]ccc1C=NO + hydrogen atom, [H]	4.947
C-H	CC(C)(C)c1c(C#N)c[c]cc1C=NO + hydrogen atom, [H]	4.940
C-H	CC(C)(C)c1c(C=NO)[c]ccc1C#N + hydrogen atom, [H]	4.913
C-H	CC(C)(C)c1c([C]=NO)cccc1C#N + hydrogen atom, [H]	4.290
O-H	CC(C)(C)c1c(C#N)cccc1C=N[O] + hydrogen atom, [H]	3.678

## CC(C)(C)c1c(C(=O)NC2CCCCN2)ccc2c1CCCC2

bond	radicals formed	enthalpy of homolysis (eV)
C-C	methyl radical, [CH3] + C[C](C)c1c(C(=O)NC2CCCCN2)ccc2c1CCCC2	2.912
C-C	tert-butyl radical, C[C](C)C + O=C(NC1CCCCN1)c1[c]c2c(cc1)CCCC2	3.526
C-C	CC(C)(C)c1[c]ccc2c1CCCC2 + O=[C]NC1CCCCN1	3.849
C-N	CC(C)(C)c1c([C]=O)ccc2c1CCCC2 + [NH]C1CCCCN1	4.067
C-N	CC(C)(C)c1c(C([NH])=O)ccc2c1CCCC2 + [CH]1CCCCN1	3.977
C-H	[CH2]C(C)(C)c1c(C(=O)NC2CCCCN2)ccc2c1CCCC2 + hydrogen atom, [H]	4.210
N-H	CC(C)(C)c1c(C(=O)[N]C2CCCCN2)ccc2c1CCCC2 + hydrogen atom, [H]	4.653
C-H	CC(C)(C)c1c(C(=O)N[C]2CCCCN2)ccc2c1CCCC2 + hydrogen atom, [H]	3.954
C-H	CC(C)(C)c1c(C(=O)NC2[CH]CCCN2)ccc2c1CCCC2 + hydrogen atom, [H]	4.386
C-H	CC(C)(C)c1c(C(=O)NC2C[CH]CCN2)ccc2c1CCCC2 + hydrogen atom, [H]	4.258
C-H	CC(C)(C)c1c(C(=O)NC2CC[CH]CN2)ccc2c1CCCC2 + hydrogen atom, [H]	4.362
C-H	CC(C)(C)c1c(C(=O)NC2CCC[CH]N2)ccc2c1CCCC2 + hydrogen atom, [H]	3.983
N-H	CC(C)(C)c1c(C(=O)NC2CCCC[N]2)ccc2c1CCCC2 + hydrogen atom, [H]	4.067
C-H	CC(C)(C)c1c(C(=O)NC2CCCCN2)[c]cc2c1CCCC2 + hydrogen atom, [H]	4.892
C-H	CC(C)(C)c1c(C(=O)NC2CCCCN2)c[c]c2c1CCCC2 + hydrogen atom, [H]	4.836
C-H	CC(C)(C)c1c(C(=O)NC2CCCCN2)ccc2c1[CH]CCC2 + hydrogen atom, [H]	3.643
C-H	CC(C)(C)c1c(C(=O)NC2CCCCN2)ccc2c1C[CH]CC2 + hydrogen atom, [H]	4.154
C-H	CC(C)(C)c1c(C(=O)NC2CCCCN2)ccc2c1CC[CH]C2 + hydrogen atom, [H]	4.155
C-H	CC(C)(C)c1c(C(=O)NC2CCCCN2)ccc2c1CCC[CH]2 + hydrogen atom, [H]	3.620

## CC(C)(C)c1c(C=NO)cnnc1S(N)(=O)=O

bond	radicals formed	enthalpy of homolysis (eV)
C-C	methyl radical, [CH3] + C[C](C)c1c(C=NO)cnnc1S(N)(=O)=O	3.001
C-C	tert-butyl radical, C[C](C)C + NS(=O)(=O)c1[c]c(C=NO)cnn1	3.856
C-C	CC(C)(C)c1[c]cnnc1S(N)(=O)=O + [CH]=NO	4.375
N-O	CC(C)(C)c1c(C=[N])cnnc1S(N)(=O)=O + hydroxyl radical, [OH]	2.777
C-S	CC(C)(C)c1[c]nncc1C=NO + N[S](=O)=O	2.985
N-S	CC(C)(C)c1c(C=NO)cnnc1[S](=O)=O + amino radical, [NH2]	3.411
C-H	[CH2]C(C)(C)c1c(C=NO)cnnc1S(N)(=O)=O + hydrogen atom, [H]	4.380
C-H	CC(C)(C)c1c([C]=NO)cnnc1S(N)(=O)=O + hydrogen atom, [H]	4.359
O-H	CC(C)(C)c1c(C=N[O])cnnc1S(N)(=O)=O + hydrogen atom, [H]	3.699
C-H	CC(C)(C)c1c(C=NO)[c]nnc1S(N)(=O)=O + hydrogen atom, [H]	4.786
N-H	CC(C)(C)c1c(C=NO)cnnc1S([NH])(=O)=O + hydrogen atom, [H]	4.665

## CC(C)(C)c1c(OC(F)F)ccc(C=NO)c1Br

bond	radicals formed	enthalpy of homolysis (eV)
C-C	methyl radical, [CH3] + C[C](C)c1c(OC(F)F)ccc(C=NO)c1Br	3.031
C-C	tert-butyl radical, C[C](C)C + ON=Cc1ccc(OC(F)F)[c]c1Br	3.759
C-O	CC(C)(C)c1[c]ccc(C=NO)c1Br + [O]C(F)F	4.094
C-O	CC(C)(C)c1c([O])ccc(C=NO)c1Br + F[CH]F	3.150
C-F	CC(C)(C)c1c(O[CH]F)ccc(C=NO)c1Br + fluorine atom, [F]	5.362
C-C	CC(C)(C)c1c(Br)[c]ccc1OC(F)F + [CH]=NO	4.736
N-O	CC(C)(C)c1c(OC(F)F)ccc(C=[N])c1Br + hydroxyl radical, [OH]	2.722
C-Br	CC(C)(C)c1[c]c(C=NO)ccc1OC(F)F + bromine atom, [Br]	2.888
C-H	[CH2]C(C)(C)c1c(OC(F)F)ccc(C=NO)c1Br + hydrogen atom, [H]	4.249
C-H	CC(C)(C)c1c(O[C](F)F)ccc(C=NO)c1Br + hydrogen atom, [H]	4.458
C-H	CC(C)(C)c1c(OC(F)F)[c]cc(C=NO)c1Br + hydrogen atom, [H]	4.899
C-H	CC(C)(C)c1c(OC(F)F)c[c]c(C=NO)c1Br + hydrogen atom, [H]	4.958
C-H	CC(C)(C)c1c(OC(F)F)ccc([C]=NO)c1Br + hydrogen atom, [H]	4.420
O-H	CC(C)(C)c1c(OC(F)F)ccc(C=N[O])c1Br + hydrogen atom, [H]	3.628

## CC(C)(C)c1c[nH]c(C(=O)CNO)n1

bond	radicals formed	enthalpy of homolysis (eV)
C-C	methyl radical, [CH3] + C[C](C)c1c[nH]c(C(=O)CNO)n1	3.385
C-C	tert-butyl radical, C[C](C)C + O=C(CNO)c1n[c]c[nH]1	4.662
C-C	CC(C)(C)c1c[nH][c]n1 + O=[C]CNO	4.662
C-C	CC(C)(C)c1c[nH]c([C]=O)n1 + [CH2]NO	3.667
C-N	[CH2]C(=O)c1nc(C(C)(C)C)c[nH]1 + [NH]O	2.742
N-O	CC(C)(C)c1c[nH]c(C(=O)C[NH])n1 + hydroxyl radical, [OH]	2.716
C-H	[CH2]C(C)(C)c1c[nH]c(C(=O)CNO)n1 + hydrogen atom, [H]	4.459
C-H	CC(C)(C)c1[c][nH]c(C(=O)CNO)n1 + hydrogen atom, [H]	5.217
N-H	CC(C)(C)C1=C[N]C(C(=O)CNO)=N1 + hydrogen atom, [H]	4.366
C-H	CC(C)(C)c1c[nH]c(C(=O)[CH]NO)n1 + hydrogen atom, [H]	3.422
N-H	CC(C)(C)c1c[nH]c(C(=O)C[N]O)n1 + hydrogen atom, [H]	3.598
O-H	CC(C)(C)c1c[nH]c(C(=O)CN[O])n1 + hydrogen atom, [H]	3.320

## CC(C)(C)c1c[nH]c(OC2CCC(Br)CN2CN)n1

bond	radicals formed	enthalpy of homolysis (eV)
C-C	methyl radical, [CH3] + C[C](C)c1c[nH]c(OC2CCC(Br)CN2CN)n1	3.348
C-C	tert-butyl radical, C[C](C)C + NCN1CC(Br)CCC1Oc1n[c]c[nH]1	4.691
C-O	CC(C)(C)c1c[nH][c]n1 + NCN1CC(Br)CCC1[O]	4.858
C-O	CC(C)(C)c1c[nH]c([O])n1 + NCN1[CH]CCC(Br)C1	2.447
C-Br	CC(C)(C)c1c[nH]c(OC2CC[CH]CN2CN)n1 + bromine atom, [Br]	3.118
C-N	CC(C)(C)c1c[nH]c(OC2CCC(Br)C[N]2)n1 + [CH2]N	3.504
C-N	[CH2]N1CC(Br)CCC1Oc1nc(C(C)(C)C)c[nH]1 + amino radical, [NH2]	3.626
C-H	[CH2]C(C)(C)c1c[nH]c(OC2CCC(Br)CN2CN)n1 + hydrogen atom, [H]	4.457
C-H	CC(C)(C)c1[c][nH]c(OC2CCC(Br)CN2CN)n1 + hydrogen atom, [H]	5.227
N-H	CC(C)(C)C1=C[N]C(OC2CCC(Br)CN2CN)=N1 + hydrogen atom, [H]	3.699
C-H	CC(C)(C)c1c[nH]c(O[C]2CCC(Br)CN2CN)n1 + hydrogen atom, [H]	4.238
C-H	CC(C)(C)c1c[nH]c(OC2[CH]CC(Br)CN2CN)n1 + hydrogen atom, [H]	4.385
C-H	CC(C)(C)c1c[nH]c(OC2C[CH]C(Br)CN2CN)n1 + hydrogen atom, [H]	4.196
C-H	CC(C)(C)c1c[nH]c(OC2CC[C](Br)CN2CN)n1 + hydrogen atom, [H]	4.283
C-H	CC(C)(C)c1c[nH]c(OC2CCC(Br)CN2[CH]N)n1 + hydrogen atom, [H]	4.087
N-H	CC(C)(C)c1c[nH]c(OC2CCC(Br)CN2C[NH])n1 + hydrogen atom, [H]	4.409